Computed electron affinities of radicals (isolated molecules, 298.15 K, ±2 kJ/mol)

| radical | anion | electron affinity (kJ/mol) |
| --- | --- | --- |
| NC1C[C](C(F)(F)F)C(=O)O1 | NC1C[C-](C(F)(F)F)C(=O)O1 | 265 |